Conformers of CO[C@]1(C=O)[C@H](F)[C@@]2(O)CC[C@@H](P(C)C)[C@@H](F)[C@@]21P(C)C (calculated, gas phase, atoms numbered as in the SMILES, hydrogens last, ±0.4 kJ/mol):

conformer: shape | relative energy (kJ/mol)
- 1: C1-O2-C3-C4 54°; O2-C3-C4-O5 -132°; C6-C8-O9-H27 -41°; C11-C12-P13-C14 -64°; C16-C18-P19-C20 -85°; hydrogen bond O9-H···O2 1.95 Å | 0.00
- 2: C1-O2-C3-C4 54°; O2-C3-C4-O5 -132°; C6-C8-O9-H27 -41°; C11-C12-P13-C14 -177°; C16-C18-P19-C20 171°; hydrogen bond O9-H···O2 1.95 Å | 4.74
- 3: C1-O2-C3-C4 53°; O2-C3-C4-O5 -134°; C6-C8-O9-H27 -41°; C11-C12-P13-C14 -161°; C16-C18-P19-C20 -66°; hydrogen bond O9-H···O2 1.93 Å | 6.77
- 4: C1-O2-C3-C4 52°; O2-C3-C4-O5 15°; C6-C8-O9-H27 -43°; C11-C12-P13-C14 -162°; C16-C18-P19-C20 -63°; hydrogen bond O9-H···O2 1.90 Å | 6.82